Calculated acidities (gas phase, 298.15 K, ±0.5 kcal/mol):

CC(O)(C#N)CF:

ion formed: atom | deprotonation enthalpy (kcal/mol)
- CC([O-])(C#N)CF: O | 349.5

CC(O)(C#N)CO:

- CC([O-])(C#N)CO: O | 346.3
- CC(O)(C#N)C[O-]: O | 349.5

CC(O)(C#N)C[N+](=O)[O-]:

- CC(O)(C#N)[CH-][N+](=O)[O-]: C | 334.2
- CC([O-])(C#N)C[N+](=O)[O-]: O | 342.1

CC(O)(C#N)S(C)(=O)=O:

- CC([O-])(C#N)S(C)(=O)=O: O | 332.1
- [CH2-]S(=O)(=O)C(C)(O)C#N: C | 348.5